Electron affinities of radicals (computed, isolated molecules, 298.15 K, from a machine-learned potential, ±0.03 eV)

radical: anion | electron affinity (eV)
C[Si](C)(C)C1CC([N]C(=O)c2ccno2)CC1CC(=O)C1CCC1: C[Si](C)(C)C1CC([N-]C(=O)c2ccno2)CC1CC(=O)C1CCC1 | 3.417
C[Si](C)(C)C1CC(NC(=O)c2ccno2)CC1[CH]C(=O)C1CCC1: C[Si](C)(C)C1CC(NC(=O)c2ccno2)CC1[CH-]C(=O)C1CCC1 | 2.339
C[Si](C)(C)C1CC(NC(=O)c2ccno2)CC1CC(=O)[C]1CCC1: C[Si](C)(C)C1CC(NC(=O)c2ccno2)CC1CC(=O)[C-]1CCC1 | 2.317